A distorted molecule, calculated positions (Å) and forces (eV/Å, ±0.009). Atoms in the order of the SMILES, hydrogens last

# C[S@](=O)CC(C)(C)C

Energy above the relaxed shape: 8.071 eV

atom x y z Fx Fy Fz
C1 0.735 1.461 2.754 -5.501 3.945 -5.308
S2 0.073 -0.043 1.890 0.500 4.149 0.759
O3 1.329 -0.684 2.017 3.988 -5.378 1.434
C4 0.412 0.572 0.284 -10.781 1.816 -0.980
C5 -0.411 -0.402 -0.705 11.860 -0.353 -5.279
C6 -1.693 -0.828 -0.664 -6.493 0.468 7.178
C7 -0.054 0.128 -2.198 -2.179 4.581 1.610
C8 0.585 -1.746 -0.882 7.379 13.857 17.910
H9 0.818 1.518 3.745 0.343 -0.570 3.821
H10 -0.111 2.446 2.424 2.259 -2.574 1.207
H11 1.579 1.745 2.178 0.952 -0.220 -0.169
H12 -0.347 1.598 0.229 1.868 -2.215 -0.018
H13 1.323 0.933 0.057 3.286 0.222 -0.577
H14 -2.343 0.093 -0.393 0.227 -1.264 -1.158
H15 -1.821 -1.341 0.471 0.085 0.626 -2.742
H16 -2.153 -1.510 -1.339 0.193 -0.161 -0.871
H17 -0.875 1.120 -2.217 2.479 -2.153 -0.586
H18 -0.487 -0.556 -2.915 0.525 -0.184 -0.353
H19 1.050 0.534 -2.389 -2.556 -1.179 0.410
H20 1.687 -1.364 -0.988 -2.164 -1.025 0.037
H21 0.464 -2.185 0.176 0.725 -0.056 -1.696
H22 0.293 -2.248 -1.464 -6.998 -12.331 -14.630